Vibrations of CS(=O)(=O)[C@H]1C[C@@H](CCO)C1, C7H14O3S, computed (gas phase, harmonic)

Harmonic vibrations (cm^-1): 51, 59, 128, 148, 179, 196, 246, 271, 282, 313, 332, 370, 392, 505, 518, 548, 574, 592, 707, 774, 802, 834, 857, 925, 955, 963, 968, 987, 1000, 1050, 1072, 1103, 1120, 1144, 1168, 1171, 1228, 1247, 1255, 1279, 1283, 1304, 1322, 1351, 1360, 1376, 1398, 1422, 1433, 1462, 1463, 1472, 1482, 1503, 1519, 3018, 3027, 3061, 3062, 3067, 3082, 3084, 3088, 3107, 3147, 3152, 3168, 3174, 3752
Zero-point energy: 559 kJ/mol
Entropy at 298.15 K (vibrations below 60 cm^-1 counted as 60): 443.2 J/(mol K)
Rotational constants (GHz): 1.700, 0.676, 0.606